Torsional profiles of C=C/N=C/C=C/Cl (calculated, isolated molecules, the rest relaxed at each angle, atoms numbered as in the SMILES, hydrogens last, ±0.4 kJ/mol)

N3-C4-C5-C6 angle (degrees): relative energy (kJ/mol)
0: 8.0
30: 11.0
60: 21.8
90: 32.8
120: 25.4
150: 7.5
180: 0.0
210: 7.5
240: 25.4
270: 32.8
300: 21.8
330: 11.0